**Isomers (computed, isolated molecules, 298.15 K, ±1 kJ/mol)**

C11H16O:

| isomer | ΔH relative to the lowest isomer listed (kJ/mol) |
| --- | --- |
| C#C[C@H](C=C)OC/C=C\C(C)C | 0.5 |
| C#C[C@H](C=C)OC/C=C/C(C)C | 0.0 |

C10H20N2O2:

| isomer | ΔH relative to the lowest isomer listed (kJ/mol) |
| --- | --- |
| CCO[C@]1(CC)CCCN(/C=N\O)C1 | 14.5 |
| CCO[C@]1(CC)CCCN(/C=N/O)C1 | 0.0 |

C12H15NO2:

| isomer | ΔH relative to the lowest isomer listed (kJ/mol) |
| --- | --- |
| CCCC(=O)O/N=C\c1ccc(C)cc1 | 8.9 |
| CCCC(=O)O/N=C/c1ccc(C)cc1 | 0.0 |